Electron affinities of radicals, computed (gas phase, 298.15 K, ±0.02 eV)

{"radical": "COC(=O)[CH]OCc1ccco1", "anion": "COC(=O)[CH-]OCc1ccco1", "electron_affinity_ev": 1.483}
{"radical": "COC(=O)[CH]OCc1ccccc1", "anion": "COC(=O)[CH-]OCc1ccccc1", "electron_affinity_ev": 1.506}
{"radical": "COC(=O)[CH]OCc1ccc(C#N)cc1", "anion": "COC(=O)[CH-]OCc1ccc(C#N)cc1", "electron_affinity_ev": 1.808}